Bonds broken and formed, computed (isolated molecules, 298.15 K, bond dissociation enthalpies in kJ/mol, machine-learned potential, ±2 kJ/mol):

CN(C)c1ccc(OC(F)(F)F)[nH]1 + [H][H] -> CNC + FC(F)(F)Oc1ccc[nH]1: ΔH -35.2 kJ/mol
  broken: N-C in CN(C)c1ccc(OC(F)(F)F)[nH]1 425.4, H-H in [H][H] 435.4
  formed: N-H in CNC 392.6, C-H in FC(F)(F)Oc1ccc[nH]1 503.4